## Calculated effects of one substituent (gas phase, 298.15 K, machine-learned potential, ±2 kJ/mol)

### Bond dissociation enthalpy

| substituent | molecule | product | bond dissociation enthalpy (kJ/mol) |
| --- | --- | --- | --- |
| cyclopropyl | C#Cc1cccc(OCC2CC2)c1 | C#Cc1c[c]cc(OCC2CC2)c1 + [H] | 472 |
| tert-butyl | C#Cc1cccc(OCC(C)(C)C)c1 | C#Cc1c[c]cc(OCC(C)(C)C)c1 + [H] | 472 |
| H | C#Cc1cccc(OC)c1 | C#Cc1c[c]cc(OC)c1 + [H] | 472 |
| methylthio | C#Cc1cccc(OCSC)c1 | C#Cc1c[c]cc(OCSC)c1 + [H] | 472 |
| nitro | C#Cc1cccc(OC[N+](=O)[O-])c1 | C#Cc1c[c]cc(OC[N+](=O)[O-])c1 + [H] | 474 |

### Deprotonation enthalpy

| substituent | molecule | product | deprotonation enthalpy (kJ/mol) |
| --- | --- | --- | --- |
| chloro | O=C(CCc1ccccc1)NCCl | O=C([CH-]Cc1ccccc1)NCCl | 1502 |
| acetamido | CC(=O)NCNC(=O)CCc1ccccc1 | CC(=O)NCNC(=O)[CH-]Cc1ccccc1 | 1519 |
| methylthio | CSCNC(=O)CCc1ccccc1 | CSCNC(=O)[CH-]Cc1ccccc1 | 1527 |
| dimethylamino | CN(C)CNC(=O)CCc1ccccc1 | CN(C)CNC(=O)[CH-]Cc1ccccc1 | 1550 |
| tert-butyl | CC(C)(C)CNC(=O)CCc1ccccc1 | CC(C)(C)CNC(=O)[CH-]Cc1ccccc1 | 1552 |

### Hydrolysis of the C(=O)-O bond with O

| substituent | molecule | product | reaction enthalpy (kJ/mol) |
| --- | --- | --- | --- |
| methylsulfonyl | CS(=O)(=O)COC(=O)NCC1CC1 | CS(=O)(=O)CO + O=C(O)NCC1CC1 | 2 |
| cyano | N#CCOC(=O)NCC1CC1 | N#CCO + O=C(O)NCC1CC1 | 10 |
| methyl | CCOC(=O)NCC1CC1 | CCO + O=C(O)NCC1CC1 | 16 |
| isopropyl | CC(C)COC(=O)NCC1CC1 | CC(C)CO + O=C(O)NCC1CC1 | 17 |
| tert-butyl | CC(C)(C)COC(=O)NCC1CC1 | CC(C)(C)CO + O=C(O)NCC1CC1 | 18 |